## Effects of one substituent (computed, gas phase, 298.15 K, from a machine-learned potential, ±0.5 kcal/mol)

### Bond dissociation enthalpy

substituent: molecule | product | bond dissociation enthalpy (kcal/mol)
vinyl: C=CC(C)CCC(F)(F)F | C=C[C](C)CCC(F)(F)F + [H] | 83.7
trifluoromethyl: CC(CCC(F)(F)F)C(F)(F)F | C[C](CCC(F)(F)F)C(F)(F)F + [H] | 99.0
cyclopropyl: CC(CCC(F)(F)F)C1CC1 | C[C](CCC(F)(F)F)C1CC1 + [H] | 96.5
methoxy: COC(C)CCC(F)(F)F | CO[C](C)CCC(F)(F)F + [H] | 95.2
hydroxy: CC(O)CCC(F)(F)F | C[C](O)CCC(F)(F)F + [H] | 94.4
diazomethyl: CC(C=[N+]=[N-])CCC(F)(F)F | C[C](C=[N+]=[N-])CCC(F)(F)F + [H] | 71.7
bromo: CC(Br)CCC(F)(F)F | C[C](Br)CCC(F)(F)F + [H] | 97.7
acetamido: CC(=O)NC(C)CCC(F)(F)F | C[C](CCC(F)(F)F)NC(C)=O + [H] | 94.3
ethynyl: C#CC(C)CCC(F)(F)F | C#C[C](C)CCC(F)(F)F + [H] | 87.0
tert-butyl: CC(CCC(F)(F)F)C(C)(C)C | C[C](CCC(F)(F)F)C(C)(C)C + [H] | 96.5
fluoro: CC(F)CCC(F)(F)F | C[C](F)CCC(F)(F)F + [H] | 98.5
H: CCCCC(F)(F)F | C[CH]CCC(F)(F)F + [H] | 99.0
benzyl: CC(CCC(F)(F)F)Cc1ccccc1 | C[C](CCC(F)(F)F)Cc1ccccc1 + [H] | 96.5
nitro: CC(CCC(F)(F)F)[N+](=O)[O-] | C[C](CCC(F)(F)F)[N+](=O)[O-] + [H] | 94.2
ethyl: CCC(C)CCC(F)(F)F | CC[C](C)CCC(F)(F)F + [H] | 97.1
methylthio: CSC(C)CCC(F)(F)F | CS[C](C)CCC(F)(F)F + [H] | 92.1
mercapto: CC(S)CCC(F)(F)F | C[C](S)CCC(F)(F)F + [H] | 93.3
isopropyl: CC(C)C(C)CCC(F)(F)F | C[C](CCC(F)(F)F)C(C)C + [H] | 96.9
aminomethyl: CC(CN)CCC(F)(F)F | C[C](CN)CCC(F)(F)F + [H] | 96.9
methyl: CC(C)CCC(F)(F)F | C[C](C)CCC(F)(F)F + [H] | 97.1
dimethylamino: CC(CCC(F)(F)F)N(C)C | C[C](CCC(F)(F)F)N(C)C + [H] | 92.1
chloro: CC(Cl)CCC(F)(F)F | C[C](Cl)CCC(F)(F)F + [H] | 96.7
hydroxymethyl: CC(CO)CCC(F)(F)F | C[C](CO)CCC(F)(F)F + [H] | 97.7
formyl: CC(C=O)CCC(F)(F)F | C[C](C=O)CCC(F)(F)F + [H] | 87.7
acetyl: CC(=O)C(C)CCC(F)(F)F | C[C](CCC(F)(F)F)C(C)=O + [H] | 88.8
methoxycarbonyl: COC(=O)C(C)CCC(F)(F)F | COC(=O)[C](C)CCC(F)(F)F + [H] | 92.0
carboxy: CC(CCC(F)(F)F)C(=O)O | C[C](CCC(F)(F)F)C(=O)O + [H] | 90.6
carbamoyl: CC(CCC(F)(F)F)C(N)=O | C[C](CCC(F)(F)F)C(N)=O + [H] | 91.9
amino: CC(N)CCC(F)(F)F | C[C](N)CCC(F)(F)F + [H] | 91.5
cyano: CC(C#N)CCC(F)(F)F | C[C](C#N)CCC(F)(F)F + [H] | 90.2
azidocarbonyl: CC(CCC(F)(F)F)C(=O)N=[N+]=[N-] | C[C](CCC(F)(F)F)C(=O)N=[N+]=[N-] + [H] | 89.7
phenyl: CC(CCC(F)(F)F)c1ccccc1 | C[C](CCC(F)(F)F)c1ccccc1 + [H] | 88.6
methylsulfonyl: CC(CCC(F)(F)F)S(C)(=O)=O | C[C](CCC(F)(F)F)S(C)(=O)=O + [H] | 96.3
acetoxy: CC(=O)OC(C)CCC(F)(F)F | C[C](CCC(F)(F)F)OC(C)=O + [H] | 99.7

### Deprotonation enthalpy

substituent: molecule | product | deprotonation enthalpy (kcal/mol)
trifluoromethoxy: N#Cc1ccc(CC(=O)SCOC(F)(F)F)cc1 | N#Cc1ccc([CH-]C(=O)SCOC(F)(F)F)cc1 | 322.9
H: CSC(=O)Cc1ccc(C#N)cc1 | CSC(=O)[CH-]c1ccc(C#N)cc1 | 332.6
methylthio: CSCSC(=O)Cc1ccc(C#N)cc1 | CSCSC(=O)[CH-]c1ccc(C#N)cc1 | 328.2
carboxymethyl: N#Cc1ccc(CC(=O)SCCC(=O)O)cc1 | N#Cc1ccc([CH-]C(=O)SCCC(=O)O)cc1 | 329.6
fluoro: N#Cc1ccc(CC(=O)SCF)cc1 | N#Cc1ccc([CH-]C(=O)SCF)cc1 | 326.0
hydroxymethyl: N#Cc1ccc(CC(=O)SCCO)cc1 | N#Cc1ccc([CH-]C(=O)SCCO)cc1 | 325.9
hydroxy: N#Cc1ccc(CC(=O)SCO)cc1 | N#Cc1ccc([CH-]C(=O)SCO)cc1 | 326.3

### Hydrolysis of the C(=O)-N bond with O

substituent: molecule | product | reaction enthalpy (kcal/mol)
methoxy: COCC(=O)NCF | COCC(=O)O + NCF | 4.4
propynyl: CC#CCC(=O)NCF | CC#CCC(=O)O + NCF | 4.1
amino: NCC(=O)NCF | NCC(=O)O + NCF | 2.6
nitro: O=C(C[N+](=O)[O-])NCF | NCF + O=C(O)C[N+](=O)[O-] | 3.8
acetyl: CC(=O)CC(=O)NCF | CC(=O)CC(=O)O + NCF | 3.5
methylsulfonyloxy: CS(=O)(=O)OCC(=O)NCF | CS(=O)(=O)OCC(=O)O + NCF | 2.8
acetoxy: CC(=O)OCC(=O)NCF | CC(=O)OCC(=O)O + NCF | 2.1
mercapto: O=C(CS)NCF | NCF + O=C(O)CS | 3.2
diazomethyl: [N-]=[N+]=CCC(=O)NCF | NCF + [N-]=[N+]=CCC(=O)O | 2.1
ethyl: CCCC(=O)NCF | CCCC(=O)O + NCF | 0.8
methoxycarbonyl: COC(=O)CC(=O)NCF | COC(=O)CC(=O)O + NCF | 3.7
phenyl: O=C(Cc1ccccc1)NCF | NCF + O=C(O)Cc1ccccc1 | 2.7
chloro: O=C(CCl)NCF | NCF + O=C(O)CCl | 4.3
hydroxy: O=C(CO)NCF | NCF + O=C(O)CO | 1.5
fluoro: O=C(CF)NCF | NCF + O=C(O)CF | 4.7
nitrosooxy: O=NOCC(=O)NCF | NCF + O=NOCC(=O)O | 3.5
hydroxymethyl: O=C(CCO)NCF | NCF + O=C(O)CCO | 1.3
isopropyl: CC(C)CC(=O)NCF | CC(C)CC(=O)O + NCF | -0.1
bromo: O=C(CBr)NCF | NCF + O=C(O)CBr | 4.2
vinyl: C=CCC(=O)NCF | C=CCC(=O)O + NCF | 1.8
ethynyl: C#CCC(=O)NCF | C#CCC(=O)O + NCF | 4.0
cyano: N#CCC(=O)NCF | N#CCC(=O)O + NCF | 3.9
H: CC(=O)NCF | CC(=O)O + NCF | 0.5
dimethylamino: CN(C)CC(=O)NCF | CN(C)CC(=O)O + NCF | 3.9
methylsulfonyl: CS(=O)(=O)CC(=O)NCF | CS(=O)(=O)CC(=O)O + NCF | 5.0
tert-butyl: CC(C)(C)CC(=O)NCF | CC(C)(C)CC(=O)O + NCF | 1.3
methylthio: CSCC(=O)NCF | CSCC(=O)O + NCF | 3.9
formyl: O=CCC(=O)NCF | NCF + O=CCC(=O)O | 3.1
trifluoromethyl: O=C(CC(F)(F)F)NCF | NCF + O=C(O)CC(F)(F)F | 2.2
cyclopropyl: O=C(CC1CC1)NCF | NCF + O=C(O)CC1CC1 | -0.4
methyl: CCC(=O)NCF | CCC(=O)O + NCF | -0.4
aminomethyl: NCCC(=O)NCF | NCCC(=O)O + NCF | 2.3
carboxy: O=C(O)CC(=O)NCF | NCF + O=C(O)CC(=O)O | 3.8
benzyl: O=C(CCc1ccccc1)NCF | NCF + O=C(O)CCc1ccccc1 | 0.3